A distorted molecule, calculated positions (pm) and forces (nN, ±0.014). Atoms in the order of the SMILES, hydrogens last

C=CCCO/C=C\C(=O)OC

Energy above the relaxed shape: 45 zJ

C1: at (-57.0, -318.6, 239.1); force (1.545, 2.195, -2.548)
C2: at (-6.8, -203.2, 182.8); force (-4.335, -1.908, 9.725)
C3: at (-10.8, -74.9, 267.3); force (0.499, -0.492, -1.580)
C4: at (-91.4, 32.7, 197.5); force (0.063, 0.060, 0.118)
O5: at (-30.0, 55.4, 70.3); force (-0.037, 0.003, 0.038)
C6: at (-84.5, 153.3, -2.2); force (0.028, 0.001, -0.012)
C7: at (-48.7, 182.5, -128.1); force (-0.019, -0.002, -0.025)
C8: at (52.3, 108.7, -204.4); force (-0.016, 0.030, 0.005)
O9: at (115.1, 12.3, -167.9); force (0.009, -0.012, -0.001)
O10: at (67.1, 163.9, -327.1); force (0.027, -0.020, -0.002)
C11: at (163.9, 98.3, -409.0); force (-0.016, -0.005, -0.007)
H12: at (-54.9, -409.2, 180.3); force (-0.101, -0.193, 0.137)
H13: at (-98.3, -325.1, 339.0); force (0.139, 0.375, -0.129)
H14: at (30.8, -199.3, 90.6); force (2.263, 0.192, -5.558)
H15: at (-52.5, -90.5, 366.9); force (0.004, -0.399, -0.241)
H16: at (91.3, -38.0, 279.2); force (-0.023, 0.121, 0.082)
H17: at (-91.0, 125.6, 255.1); force (-0.028, 0.041, -0.019)
H18: at (-194.6, 0.2, 182.3); force (0.004, 0.003, 0.000)
H19: at (-161.4, 212.0, 47.2); force (-0.016, 0.005, 0.006)
H20: at (-97.8, 265.3, -176.7); force (0.011, -0.009, 0.006)
H21: at (261.7, 100.8, -361.6); force (0.007, 0.001, 0.003)
H22: at (135.7, -5.4, -425.7); force (0.001, 0.012, 0.001)
H23: at (165.2, 153.2, -502.5); force (-0.006, 0.000, 0.004)